## Calculated electron affinities of radicals (gas phase, 298.15 K, machine-learned potential, ±0.5 kcal/mol)

| radical | anion | electron affinity (kcal/mol) |
| --- | --- | --- |
| C=C(C)[CH]C(=O)Cc1ccc(C#N)cc1 | C=C(C)[CH-]C(=O)Cc1ccc(C#N)cc1 | 54.0 |
| C=C(C)CC(=O)[CH]c1ccc(C#N)cc1 | C=C(C)CC(=O)[CH-]c1ccc(C#N)cc1 | 63.5 |
| [C]#CCC1NC1C#C | [C-]#CCC1NC1C#C | 78.4 |
| C#CCC1[N]C1C#C | C#CCC1[N-]C1C#C | 37.0 |
| [C]#CC1NC1CC#C | [C-]#CC1NC1CC#C | 75.7 |
| CC(C)(C)CC=CC(=O)[CH]C=O | CC(C)(C)CC=CC(=O)[CH-]C=O | 68.0 |